Calculated reaction enthalpies from bond strengths (isolated molecules, 298.15 K, bond dissociation enthalpies in kcal/mol, ±0.5 kcal/mol)

CC(C)(O)CS(C)(=O)=O + ammonia, N -> CC(C)(O)CS(N)(=O)=O + methane, C: ΔH -3.4 kcal/mol
  broken: S-C in CC(C)(O)CS(C)(=O)=O 71.6, N-H in ammonia, N 107.2
  formed: S-N in CC(C)(O)CS(N)(=O)=O 77.5, C-H in methane, C 104.7